## Computed isomers (isolated molecules, 298.15 K)

### C6H11NO3 (±0.8 kJ/mol)

isomer	enthalpy above the lowest of these (kJ/mol)
N#CCC[C@H](O)[C@@H](O)CO	0
N#CCC[C@H](O)[C@H](O)CO	3

### C8H4N4O2S (±3 kJ/mol)

isomer	enthalpy above the lowest of these (kJ/mol)
O=Cc1ncsc1C(=O)c1ncncn1	0
N#Cc1ncoc1C(=O)Cc1cnsn1	24

### C7H14ClOP (±0.8 kJ/mol)

isomer	enthalpy above the lowest of these (kJ/mol)
CP(C)[C@H](Cl)CC[C@H]1CO1	0
CP(C)[C@H](Cl)CC[C@@H]1CO1	1